Molecules relaxed and distorted, calculated positions (nm). Atoms in the order of the SMILES, hydrogens last

O=C1OC[C@H](CO)[C@H]1Oc1ccccc1

Relaxed:
27
positions
O 0.2883 -0.0423 0.0086
C 0.2160 0.0257 0.0750
O 0.2592 0.0976 0.1811
C 0.1503 0.1726 0.2385
C 0.0444 0.1801 0.1292
C -0.0966 0.2023 0.1790
O -0.1282 0.0974 0.2694
C 0.0658 0.0477 0.0585
O 0.0235 0.0563 -0.0751
C -0.0150 -0.0591 -0.1387
C -0.0967 -0.0417 -0.2500
C -0.1405 -0.1522 -0.3213
C -0.1037 -0.2806 -0.2817
C -0.0217 -0.2967 -0.1709
C 0.0239 -0.1865 -0.0989
H 0.1133 0.1196 0.3260
H 0.1894 0.2695 0.2679
H 0.0699 0.2596 0.0587
H -0.1036 0.2996 0.2285
H -0.1647 0.2023 0.0935
H -0.2213 0.1026 0.2913
H 0.0130 -0.0321 0.1115
H -0.1247 0.0587 -0.2788
H -0.2039 -0.1381 -0.4077
H -0.1380 -0.3666 -0.3371
H 0.0091 -0.3956 -0.1403
H 0.0923 -0.2003 -0.0165

524.7 kJ/mol higher:
27
positions
O 0.2875 -0.0549 0.0027
C 0.2097 0.0279 0.0714
O 0.2570 0.1043 0.1883
C 0.1503 0.1567 0.2381
C 0.0514 0.1731 0.1257
C -0.1010 0.1957 0.1714
O -0.1264 0.0860 0.2575
C 0.0713 0.0541 0.0497
O 0.0276 0.0535 -0.0771
C -0.0140 -0.0634 -0.1490
C -0.1013 -0.0538 -0.2590
C -0.1483 -0.1580 -0.3231
C -0.1084 -0.2741 -0.2779
C -0.0294 -0.2905 -0.1730
C 0.0354 -0.1825 -0.1057
H 0.1178 0.1246 0.3285
H 0.1926 0.2694 0.2583
H 0.0565 0.2641 0.0711
H -0.0987 0.2977 0.2334
H -0.1524 0.2087 0.0922
H -0.2246 0.1018 0.2889
H 0.0173 -0.0213 0.0969
H -0.1233 0.0693 -0.2788
H -0.2164 -0.1521 -0.4102
H -0.1506 -0.3609 -0.3340
H 0.0161 -0.3990 -0.1452
H 0.0858 -0.2131 -0.0222

O=[N+]([O-])c1ccc(F)cc1

418.5 kJ/mol higher:
14
positions
O 0.2410 -0.1865 -0.0327
N 0.1989 -0.1199 0.0545
O 0.2703 -0.0787 0.1388
C 0.0758 -0.0400 0.0103
C 0.0076 -0.0827 -0.0983
C -0.0813 -0.0025 -0.1347
C -0.1598 0.1024 -0.0411
F -0.2664 0.1489 -0.0760
C -0.0953 0.1193 0.0752
C 0.0282 0.0667 0.0915
H 0.0553 -0.1513 -0.1776
H -0.1720 -0.0360 -0.2228
H -0.1448 0.1776 0.1554
H 0.0908 0.0833 0.2024

Relaxed:
14
positions
O 0.2416 -0.1904 -0.0330
N 0.1986 -0.1117 0.0500
O 0.2519 -0.0871 0.1572
C 0.0737 -0.0416 0.0186
C 0.0102 -0.0689 -0.1015
C -0.1079 -0.0025 -0.1314
C -0.1575 0.0888 -0.0397
F -0.2712 0.1529 -0.0684
C -0.0944 0.1163 0.0804
C 0.0236 0.0498 0.1102
H 0.0531 -0.1407 -0.1695
H -0.1611 -0.0204 -0.2235
H -0.1373 0.1884 0.1484
H 0.0767 0.0674 0.2023